Geometry, calculated (isolated molecules, Å, at the energy minimum):

FC[C@@H]1C[N@]1Br, C3H5BrFN

11
FC[C@@H]1C[N@]1Br C3H5BrFN
H 0.37 -2.04 -1.08
H 0.75 0.46 -1.47
C 0.30 0.13 -0.54
C 0.12 -1.32 -0.31
N 1.28 -0.62 0.26
H -1.05 0.75 1.00
Br 1.16 -0.39 2.14
H -1.51 1.23 -0.65
F -0.07 2.32 0.22
C -0.68 1.09 0.04
H -0.67 -1.61 0.37

Rotational constants (GHz): 3.558, 1.636, 1.227

FC[C@@H]1C[N@]1C(F)(F)F, C4H5F4N

14
FC[C@@H]1C[N@]1C(F)(F)F C4H5F4N
H -0.69 1.41 -0.88
C -1.20 0.49 -0.62
C -0.37 -0.73 -0.53
H -2.24 0.43 -0.90
C 1.09 -0.70 -0.90
F 0.78 1.52 0.99
C -0.03 0.60 1.56
F -0.75 1.24 2.47
H 1.66 -1.43 -0.32
H -0.84 -1.68 -0.71
F 0.77 -0.27 2.19
N -0.88 -0.09 0.68
H 1.53 0.28 -0.79
F 1.17 -1.07 -2.24

Rotational constants (GHz): 3.182, 1.059, 0.965

FCN1CC1, C3H6FN

11
FCN1CC1 C3H6FN
F -1.45 -1.09 0.43
H 0.82 -0.76 1.25
H 2.16 0.11 0.34
H -0.50 -1.70 -1.22
C 1.10 -0.02 0.52
H 0.57 2.11 0.10
N 0.26 0.12 -0.65
C 0.18 1.14 0.38
H -0.69 1.15 1.02
C -0.84 -0.77 -0.78
H -1.61 -0.30 -1.40

Rotational constants (GHz): 10.378, 4.130, 3.930

FC[N@@]1C[C@@H]1S, C3H6FNS

12
FC[N@@]1C[C@@H]1S C3H6FNS
N 0.28 -0.58 0.39
F 1.74 1.24 0.05
H 2.04 -0.23 1.38
H -0.49 1.35 1.06
C 1.62 -0.11 0.39
H -1.56 -0.11 1.39
H -0.22 0.68 -1.30
H -2.56 -0.50 -1.85
C -0.78 0.34 0.81
C -0.62 -0.07 -0.62
H 2.19 -0.67 -0.35
S -1.64 -1.33 -1.35

Rotational constants (GHz): 7.333, 1.529, 1.473

FN1CC1, C2H4FN

8
FN1CC1 C2H4FN
N 0.72 0.52 0.49
H -1.25 1.22 -0.02
H -1.20 -0.39 0.87
C 0.31 -0.22 -0.71
C -0.71 0.31 0.21
H 0.51 -1.28 -0.68
F 1.08 -0.46 1.47
H 0.54 0.29 -1.63

Rotational constants (GHz): 17.659, 7.594, 6.564

F[N@@]1C[C@H]1Oc1ccccc1, C8H8FNO

19
F[N@@]1C[C@H]1Oc1ccccc1 C8H8FNO
F -0.09 2.74 -0.20
H 2.30 -1.16 0.60
H -1.64 0.36 -0.10
C -0.98 -0.32 0.42
C -0.61 -1.98 2.14
H -2.52 -1.13 1.66
H 0.27 2.47 -3.41
C 0.54 2.24 -2.39
C 0.11 0.99 -1.75
C -1.47 -1.15 1.43
O 0.97 0.45 -0.83
N -0.60 2.27 -1.44
C 1.25 -1.17 0.84
H 1.45 2.67 -2.00
C 0.75 -1.98 1.85
H -1.00 -2.62 2.92
H -0.53 0.29 -2.26
H 1.42 -2.63 2.40
C 0.38 -0.34 0.14

Rotational constants (GHz): 2.871, 0.683, 0.621